## Calculated conformers of c1ccc(C[C@@H]2CC[C@H](CNc3cn[nH]n3)C2)cc1 (isolated molecules, atoms numbered as in the SMILES, hydrogens last, from a machine-learned potential, ±0.1 kcal/mol)

conformer: shape | ΔE (kcal/mol)
1: C3-C4-C5-C6 91°; C4-C5-C6-C7 60°; C8-C9-C10-N11 -58°; C9-C10-N11-C12 174°; C10-N11-C12-C13 166° | 0.00
2: C3-C4-C5-C6 82°; C4-C5-C6-C7 -178°; C8-C9-C10-N11 64°; C9-C10-N11-C12 69°; C10-N11-C12-C13 -162° | 1.08
3: C3-C4-C5-C6 79°; C4-C5-C6-C7 -179°; C8-C9-C10-N11 179°; C9-C10-N11-C12 179°; C10-N11-C12-C13 30° | 1.14
4: C3-C4-C5-C6 -76°; C4-C5-C6-C7 -63°; C8-C9-C10-N11 179°; C9-C10-N11-C12 -180°; C10-N11-C12-C13 30° | 1.28
5: C3-C4-C5-C6 104°; C4-C5-C6-C7 -63°; C8-C9-C10-N11 66°; C9-C10-N11-C12 -178°; C10-N11-C12-C13 -25° | 1.38